**Isomers of C10H8F3N, calculated (gas phase, 298.15 K, ±3 kJ/mol)**

isomer: ΔH relative to the lowest isomer listed (kJ/mol)
N#CCCc1cccc(C(F)(F)F)c1: 0.0
C#CCNc1cccc(C(F)(F)F)c1: 176.6